Computed geometry (isolated molecules, Å, at the energy minimum):

38
C11H20BClN2O3
H 0.4350 -1.9321 -0.6165
H 1.4082 -3.6528 3.7276
C 1.6763 0.5426 -0.5511
O 0.7623 -3.8336 4.4302
B -0.2635 -2.9654 4.3184
H -1.0778 -1.3211 3.2258
N -1.2089 -0.5478 -0.6432
N -0.3073 -1.9671 3.2594
H 2.5414 1.2054 -0.5929
C -0.6251 0.3660 -1.6212
H -0.7998 3.6975 -1.8508
H 2.4825 -0.7542 0.9524
C -1.3169 2.1668 -3.2652
H -1.9449 -1.0692 -1.1006
H -2.1728 2.7128 -3.6629
C -0.3199 -1.4761 0.0371
H 1.3951 1.8330 -2.8534
H -0.1155 -0.1886 -2.4297
H 1.5700 3.0241 -1.5784
H 1.8794 -0.2630 -1.2637
Cl 1.9537 1.2196 2.0736
C 1.6500 -0.0639 0.8409
C -1.7809 1.1518 -2.2320
H -1.2317 -3.6395 5.8477
C 0.3652 -0.7825 1.2286
O -1.3225 -2.9646 5.1737
C 0.6504 -1.8166 2.3001
H -0.0253 1.8191 -0.1583
H -2.3043 1.6627 -1.4194
H 0.0541 3.8356 -3.3792
C -0.3095 3.1206 -2.6402
C 0.4279 1.3003 -1.0105
C 0.8565 2.3441 -2.0471
H -2.4920 0.4503 -2.6768
H -0.8500 1.6480 -4.1076
O 1.6536 -2.5186 2.2595
H -0.9385 -2.2883 0.4208
H -0.3545 -0.0556 1.6048
SMILES: O=C(NB(O)O)[C@@H]1CN[C@H]2CCCC[C@@H]2C[C@H]1Cl

45
C13H21BF2N2O5S
C -1.0689 -1.6181 -1.5293
H -0.6052 0.0314 2.9975
H -0.8987 3.7189 2.9120
N 2.9655 -2.7367 -1.2815
C 1.1804 -1.2930 -0.4671
C -1.0301 4.2029 0.8112
H -2.8606 4.7581 -0.1737
C -0.8454 1.8791 1.8367
C -3.0329 2.7148 0.4231
O 0.8983 -2.3412 0.4439
H -0.5573 3.8773 -0.1174
F -0.8434 1.5979 4.1971
H 2.9061 -3.0587 -0.3279
H 0.5917 3.4442 2.0012
H -2.0034 -1.1216 -1.7932
H -0.7284 5.2384 0.9701
O 0.8772 1.7505 0.1517
H -1.9192 -3.5269 -0.9650
H -4.1166 2.6728 0.3237
H 0.5149 -3.8122 -0.9652
F 1.0079 1.1825 3.1276
O 4.7616 -4.2594 -1.6853
C -0.1465 1.2655 0.6020
H 5.3895 -4.5707 -2.3389
C -0.3403 1.0884 3.0472
N -0.7016 0.1384 0.1114
C 2.0709 -1.7692 -1.6160
S -2.6527 1.6260 1.8182
C -2.5458 4.1346 0.6657
H -2.5923 2.2982 -0.4852
H -3.0280 4.5257 1.5641
C -1.3003 -2.7441 -0.5253
O 4.0384 -2.8750 -3.4762
H -1.5889 -0.1513 0.4900
H -0.6473 -2.0270 -2.4489
H -0.0865 -4.0795 0.6779
O 1.9948 -1.2772 -2.7345
H 0.2193 0.1074 -1.7483
H 3.3758 -2.1830 -3.6336
B 3.9498 -3.2944 -2.1965
C -0.0829 -0.5980 -0.9765
C 0.0312 -3.3344 -0.1048
C -0.4932 3.3608 1.9655
H -1.8248 -2.3797 0.3608
H 1.7683 -0.5625 0.0916
SMILES: O=C(NB(O)O)[C@@H]1OCCC[C@H]1NC(=O)[C@@]1(C(F)F)CCCCS1

45
C13H21BF2N2O5S
C 0.9587 -2.0855 -0.6052
H -0.9351 -2.7372 -3.3835
O -0.8068 4.1382 1.3347
H 0.3057 1.6927 -0.3035
H 3.4682 4.5464 3.3576
H 0.0363 0.7958 2.0863
C -3.1982 0.9870 0.9064
H 2.1018 -0.9790 -2.0315
H 1.3543 -2.0685 -4.0945
O -1.6165 2.1672 -0.4963
F 2.0338 -3.1202 1.2298
H 0.3109 5.2383 2.3683
N 1.1853 3.0699 1.6342
C -0.3093 -4.2118 -1.9580
C 1.2025 -2.5961 -3.1522
H -2.2598 -0.1623 2.5053
H 0.3642 -0.8499 -2.2412
C -2.1096 0.7628 1.9483
H 1.6886 2.2248 1.3967
H -4.1723 1.0727 1.3886
C 0.7555 -0.8294 0.2539
C 2.2190 -2.7530 -0.0585
H 2.0497 -3.2696 -3.0238
H -3.5971 2.4224 -0.6667
N -0.4995 -0.4964 0.5951
H -2.9073 3.1216 0.8087
H -1.2656 -1.0484 0.2433
H 3.0793 -2.0899 -0.1069
H -3.2540 0.1476 0.2085
C 1.1743 -1.5554 -2.0380
S -0.4803 -3.1910 -0.4711
C -0.7271 0.7447 1.3111
O 3.1050 3.8272 2.8391
H 0.4986 -4.9235 -1.8000
H -0.0419 -4.0912 -4.0697
H -2.1361 1.5840 2.6680
C -2.8898 2.2579 0.1422
C -0.5263 1.9412 0.3552
O 1.1986 5.2429 2.7612
H -1.2482 -4.7628 -1.9993
C -0.0860 3.1687 1.1464
B 1.8331 4.0955 2.4375
C -0.0851 -3.4043 -3.2225
O 1.7246 -0.1373 0.5509
F 2.5041 -3.8871 -0.7551
SMILES: O=C(NB(O)O)[C@@H]1OCCC[C@H]1NC(=O)[C@]1(C(F)F)CCCCS1

20
C7H8BNO3
C -0.5716 1.3886 -0.1565
H -1.4952 3.3172 -0.0143
C -2.4499 1.8829 1.2665
C -1.5481 -0.3486 1.2004
H -3.2093 0.2376 2.4184
H 4.3291 -1.3668 -2.1308
O 3.6865 -0.7423 -1.7912
C -2.4715 0.5599 1.6980
H 1.7162 0.4760 -0.7224
C -1.5041 2.2947 0.3346
H 0.1388 1.7202 -0.9018
C -0.5861 0.0636 0.2788
B 2.5851 -1.3786 -1.3035
O 2.4531 -2.7201 -1.3224
O 0.1207 -2.1581 -0.1289
H 1.6037 -2.9563 -0.9128
H -1.5544 -1.3829 1.5115
N 1.5500 -0.5142 -0.7573
C 0.3785 -0.9629 -0.2166
H -3.1714 2.5898 1.6506
SMILES: O=C(NB(O)O)c1ccccc1

33
C7H16B2N2O6
C -2.2084 1.3311 -1.3622
B 3.2060 -2.8915 1.0945
O 2.7278 -3.0518 -0.1664
H 0.4753 0.2003 1.4777
N 1.3389 -1.0571 -0.3852
O 0.1723 -0.4600 -2.2448
H -1.0053 1.4365 2.7308
H -3.1023 0.7743 1.9691
H 1.6569 -0.7780 0.5262
H 4.2438 -4.5208 1.0256
H -2.1641 0.3084 -1.7384
O 1.5760 -2.7158 -2.1670
O 4.0543 -3.8082 1.6371
H -0.0688 1.3205 -2.8910
C 0.1738 1.1281 0.9980
N 0.0259 0.8824 -0.4296
C -3.0172 1.4028 -0.0691
C -0.7793 1.8414 -1.2101
H -3.9786 0.9159 -0.2386
O 2.8497 -1.8051 1.8556
O -0.1734 2.1615 -2.4243
H 0.9570 1.8686 1.1792
C -2.3609 0.7905 1.1694
H -0.7769 2.7670 -0.6341
B 1.8771 -2.2848 -0.9319
H -2.6941 1.9412 -2.1244
C -1.1354 1.5685 1.6558
H -2.0871 -0.2512 0.9777
H 0.9915 -2.0565 -2.5796
C 0.4905 -0.2176 -1.0688
H 3.2762 -1.8276 2.7135
H -1.3015 2.6362 1.5017
H -3.2397 2.4508 0.1534
SMILES: O=C(NB(O)OB(O)O)N1CCCCC[C@@H]1O